## Isomers, computed (gas phase, 298.15 K, machine-learned potential, ±1.4 kJ/mol)

### C4H5F3N2

isomer: relative enthalpy (kJ/mol)
- N#CC[C@@H](N)C(F)(F)F: 0.0
- C[C@@](N)(C#N)C(F)(F)F: 11.3
- N#C[C@@H](N)CC(F)(F)F: 12.1
- FC(F)(F)[C@@H]1CCN=N1: 97.2

### C10H10ClNO2

- O=C(/C=C/[C@@H](O)CCl)c1ccncc1: 0.0
- O=C(/C=C\[C@@H](O)CCl)c1ccncc1: 3.3